Calculated positions (Å) and forces (eV/Å, ±0.009), distorted molecules. Atoms in the order of the SMILES, hydrogens last

**C[Si](C)(C)/C=C/C(=O)Cc1ccc(Cl)cc1**

Energy above the relaxed shape: 7.394 eV

33
positions, forces
C 1.567 2.246 2.714 1.478 1.289 -0.267
Si 0.668 2.268 1.120 -1.091 -2.453 -0.303
C 1.782 2.396 -0.282 1.064 -2.952 -4.219
C -0.532 3.617 0.959 -2.251 -0.890 5.002
C -0.139 0.466 0.959 -7.107 6.719 -0.892
C -1.569 0.330 0.747 4.099 4.793 1.414
C -2.189 -0.918 0.757 -9.139 4.971 -2.756
O -3.486 -0.963 0.516 3.465 0.472 1.148
C -1.536 -2.056 0.675 4.868 -9.488 0.663
C -0.736 -2.413 -0.720 -4.182 1.769 6.460
C 0.491 -2.751 -0.622 7.603 -0.422 6.392
C 1.280 -2.874 -1.699 3.632 -1.492 -0.597
C 0.757 -2.793 -2.889 0.543 0.021 -4.747
Cl 1.550 -3.036 -4.532 -0.375 0.198 2.119
C -0.542 -2.494 -2.922 0.182 -1.459 -13.766
C -1.235 -2.360 -1.936 -12.732 3.167 7.114
H 1.990 3.315 2.817 -0.073 -1.818 0.089
H 2.325 1.426 2.703 -0.195 1.004 -0.005
H 0.950 2.070 3.559 -0.737 -0.082 0.732
H 2.439 1.442 -0.486 -0.737 1.720 1.035
H 2.391 3.255 -0.349 0.982 0.983 0.292
H 1.318 2.364 -1.358 -0.074 0.317 2.043
H -1.272 3.546 1.990 1.692 0.031 -2.763
H -1.168 3.606 0.145 -1.193 -0.079 -1.712
H -0.133 4.573 1.112 0.889 1.412 -0.109
H 0.429 -0.306 0.993 3.529 -5.212 0.344
H -2.183 1.353 0.692 1.116 -2.746 0.088
H -2.319 -2.895 0.883 1.574 1.219 -0.466
H -0.730 -2.117 1.528 -1.285 -0.133 -1.668
H 1.184 -2.738 0.456 -2.507 -0.223 -2.898
H 2.283 -3.167 -1.769 1.551 -0.211 1.179
H -1.142 -2.565 -3.959 1.752 0.484 2.110
H -2.498 -2.069 -1.853 3.661 -0.908 -1.053

**NC(=O)[C@@H](O)CC(=O)CBr**

Energy above the relaxed shape: 1.518 eV

18
positions, forces
N -2.319 -1.477 -0.187 1.505 1.123 1.290
C -1.335 -0.556 -0.554 -1.563 -0.590 -1.305
O -0.820 -0.466 -1.704 -1.173 -0.304 3.185
C -1.096 0.489 0.591 -2.220 2.555 -2.682
O -1.359 0.032 1.903 0.480 0.359 -1.398
C 0.278 1.052 0.197 0.216 2.900 3.862
C 1.330 -0.001 0.264 -0.014 3.256 -5.008
O 1.369 -0.860 1.030 -0.437 -4.053 4.657
C 2.294 -0.032 -0.870 2.825 0.150 1.353
Br 3.351 1.619 -0.843 0.057 0.119 0.112
H -2.502 -2.219 -0.846 -0.047 -0.071 0.460
H -2.447 -1.552 0.875 0.033 -0.125 -2.501
H -1.870 1.389 0.466 1.516 -2.031 -0.225
H -0.557 -0.453 1.960 1.232 -1.382 1.561
H 0.513 1.798 1.144 -0.223 -1.411 -2.419
H 0.261 1.653 -0.743 -0.043 -0.714 0.913
H 1.921 -0.022 -1.819 -1.647 -0.019 -2.244
H 3.042 -0.836 -0.810 -0.497 0.238 0.388